## Computed reaction energies (gas phase, 298.15 K, from a machine-learned potential, ±0.7 kcal/mol)

reaction: ΔH (kcal/mol), Gibbs energy of reaction (kcal/mol)
- FC(F)(F)C1C=CCCC1S + Br → FC(F)(F)C1CC(Br)CCC1S: -16.5, -5.5
- FC(F)(F)C1C=CCCC1S + O → OC1CCC(S)C(C(F)(F)F)C1: -9.4, 1.9
- FC(F)(F)C1C=CCCC1S + ClCl → FC(F)(F)C1C=CC(Cl)CC1S + Cl: -28.9, -28.4
- FC(F)(F)C1C=CCCC1S + ClCl → FC(F)(F)C1C=CCCC1(S)Cl + Cl: -25.2, -24.2